## Geometry, computed (isolated molecules, Å, at the energy minimum)

37
C14H13F4N3O2S
C 0.111 -0.342 -0.579
C 3.503 -3.622 -1.329
C -0.233 -0.267 -1.937
C -1.799 1.646 -1.442
C 1.141 -1.194 -0.181
O 0.096 1.717 0.750
H 2.041 -2.471 -3.198
C -0.604 0.533 0.443
C -1.372 0.584 -2.441
C -1.054 1.646 3.797
F 4.344 -4.270 -0.546
C -1.955 1.008 -0.070
C 0.481 -1.046 -2.846
C -1.616 0.644 2.991
F 4.206 -3.032 -2.298
C 1.513 -1.890 -2.459
S -0.839 -0.521 1.959
N -3.089 1.691 4.040
C 1.827 -1.955 -1.111
H -2.222 -0.074 -2.647
N -2.942 0.705 3.179
H -1.089 1.032 -3.395
H -1.055 2.440 -1.387
H 2.070 1.309 0.233
H -2.740 2.096 -1.755
H 1.769 2.588 1.433
O 2.837 -2.741 -0.562
H 1.425 -1.278 0.858
H 0.221 -0.992 -3.895
N -1.984 2.304 4.455
H 1.612 0.887 1.904
F 0.216 1.945 3.939
H -2.359 1.714 0.653
H -2.634 0.155 -0.122
H -3.993 1.961 4.382
F 2.697 -4.511 -1.911
C 1.468 1.602 1.094
SMILES: CO[C@@]1(Sc2n[nH]nc2F)CCCc2ccc(OC(F)(F)F)cc21

18
C4H7N5O2
N -2.246 1.455 -0.694
H -0.476 2.041 -1.694
H 3.492 0.684 -0.206
C 3.070 0.486 -1.187
N -1.217 -1.300 1.207
O 1.435 -0.825 0.423
O 1.658 0.752 -1.176
C -1.387 -0.200 0.425
C -0.999 1.397 -1.011
N -0.369 0.357 -0.333
N -2.508 0.435 0.231
H 3.480 1.160 -1.928
H -2.966 -2.095 1.604
C 0.976 0.017 -0.304
H -0.284 -1.465 1.547
N -2.245 -1.610 2.121
H 3.252 -0.549 -1.460
H -2.666 -0.741 2.435
SMILES: COC(=O)n1cnnc1NN

27
C8H17OP
C 2.131 -0.866 -1.417
C 0.561 -0.555 0.459
C -0.330 -0.958 -1.864
H -0.161 -1.521 -2.782
H -0.902 1.619 3.029
C 0.784 -2.802 -0.597
C 0.270 0.927 0.421
C 0.770 -1.301 -0.858
H -0.747 3.474 1.301
C -1.618 0.982 2.507
H 0.535 1.372 -0.537
P -1.546 1.228 0.693
H -1.397 -0.058 2.740
H -2.625 1.212 2.855
H -0.172 -3.137 -0.198
H 0.976 -3.332 -1.530
H -2.485 3.443 0.945
H -1.316 -1.217 -1.479
H 2.166 0.205 -1.618
O 0.633 -1.124 1.529
H -0.338 0.101 -2.121
H 1.555 -3.065 0.123
C -1.511 3.063 0.640
H 2.934 -1.114 -0.723
H 2.318 -1.389 -2.356
H -1.324 3.400 -0.379
H 0.838 1.413 1.216
SMILES: CP(C)CC(=O)C(C)(C)C

15
C6H5FN2O
C -0.711 -1.127 0.134
N 2.863 2.336 0.906
N 0.077 -0.150 -1.699
H -1.149 -2.192 1.909
C 2.047 2.165 0.106
C -0.167 0.046 0.539
H -1.111 -3.191 0.433
C 0.312 0.620 -0.668
H 1.418 1.959 -1.884
O -0.575 -1.263 -1.198
H 0.271 2.749 -0.806
F -2.770 -2.100 0.724
C 0.993 1.936 -0.883
C -1.397 -2.228 0.851
H -0.104 0.439 1.537
SMILES: N#CCc1cc(CF)on1

25
C7H12F3NOS
H 1.472 -1.006 0.723
C 1.088 0.018 -1.109
H 2.313 -1.534 -1.497
H -1.063 -0.942 1.405
C 0.282 0.732 1.196
F -3.174 -0.881 2.634
C -1.081 0.087 1.045
S -0.503 -0.857 -1.459
H 2.321 0.526 0.541
H 0.970 1.042 -1.473
H -2.572 -0.342 -0.444
C -1.583 0.108 -0.382
H 1.999 0.499 -3.584
O -2.032 0.854 1.833
C 2.071 -0.541 -3.269
H 2.973 -0.963 -3.704
C 1.363 0.027 0.384
F -3.312 1.063 3.556
F -1.521 -0.121 3.769
C -2.496 0.240 2.921
H 1.203 -1.076 -3.664
H 0.199 1.775 0.880
H 0.553 0.735 2.251
N 2.181 -0.583 -1.817
H -1.650 1.138 -0.736
SMILES: CN[C@@H]1CC[C@@H](OC(F)(F)F)CS1

25
C7H12F3NOS
H -1.972 -1.243 0.801
F 0.732 -1.691 3.751
H 0.738 2.047 0.974
C -1.142 -0.744 0.305
C 0.967 1.423 0.110
C 0.060 -0.659 1.222
H -0.207 -0.126 2.135
H -0.420 0.629 -4.101
H -0.882 -1.289 -0.601
H 2.088 -0.010 1.263
S -1.727 0.909 -0.125
C 0.142 -2.417 2.790
F -1.177 -2.346 3.026
H -0.885 2.190 -3.393
C -0.191 1.529 -0.876
H 1.072 1.036 -2.364
H 1.865 1.838 -0.357
F 0.520 -3.674 2.936
C -0.784 1.114 -3.199
H 1.543 -0.621 -0.296
C 1.256 -0.007 0.559
N 0.120 0.816 -2.098
O 0.472 -2.011 1.565
H -1.770 0.719 -2.970
H -0.416 2.590 -1.056
SMILES: CN[C@@H]1CC[C@H](OC(F)(F)F)CS1